Molecules in contact (computed, isolated molecules, best geometry found, against the relaxed molecules far apart, ±0.1 kcal/mol)

pair: energy gained on contact (kcal/mol) | closest contact
- methane, C with bromine, BrBr: 1.3 | H···Br 2.99 Å
- CC(=S)C=O with ethylene, C=C: 2.6 | O···H 2.77 Å